# Isomers of C10H22Si (calculated, gas phase, 298.15 K, ±0.9 kJ/mol)

{"isomer": "CC(C)(C)/C=C\\C[Si](C)(C)C", "relative_enthalpy_kj_per_mol": 16}
{"isomer": "CC(C)(C)/C=C/C[Si](C)(C)C", "relative_enthalpy_kj_per_mol": 0}